Interaction energies, computed (isolated molecules, molecules kept rigid in the shapes that they have in contact, zero with the same shapes far apart, machine-learned potential, ±0.4 kJ/mol)

OCCCl and C=C, Cl···C

distance (Å)	interaction energy (kJ/mol)
3.34	-9
3.54	-14
3.74	-15
3.94	-14
4.14	-13
4.44	-10
4.74	-7
5.24	-4
5.74	-2
6.74	-1
7.74	0
9.74	0

C=NCCC#N and CBr, H···Br

distance (Å)	interaction energy (kJ/mol)
2.74	-15
2.94	-19
3.14	-19
3.34	-19
3.54	-17
3.84	-15
4.14	-12
4.64	-9
5.14	-6
6.14	-3
7.14	-2
9.14	-1

C=CCCCBr and C1CO1, Br···C

distance (Å)	interaction energy (kJ/mol)
3.36	-13
3.56	-20
3.76	-21
3.96	-20
4.16	-18
4.46	-15
4.76	-12
5.26	-8
5.76	-6
6.76	-3
7.76	-1
9.76	-1

Clc1ccccc1 and N#N, C···N

distance (Å)	interaction energy (kJ/mol)
3.06	-2
3.26	-6
3.46	-6
3.66	-6
3.86	-5
4.16	-4
4.46	-3
4.96	-2
5.46	-1
6.46	0
7.46	0
9.46	0